**Deprotonation enthalpies, computed (isolated molecules, 298.15 K, ±0.018 eV)**

**FCCCS**

ion formed: atom; deprotonation enthalpy (eV)
- FCCC[S-]: S; 15.153

**N#CCCB(O)O**

- N#CCCB([O-])O: O; 15.031
- N#C[CH-]CB(O)O: C; 15.878